Computed positions (Å), displacements from the relaxed shape (Å), forces (meV/Å, ±9) and work on the way back, half of force times distance (meV), distorted molecules. Atoms in the order of the SMILES, hydrogens last

CC(=O)N/C(O)=C\C(=O)CCCO

Positions:
C1 -3.032 -0.537 2.676
C2 -2.285 0.735 2.406
O3 -2.629 1.806 2.896
N4 -1.209 0.624 1.574
C5 -0.405 1.673 1.167
O6 -0.682 2.876 1.628
C7 0.634 1.454 0.310
C8 0.939 0.160 -0.232
O9 0.308 -0.874 0.051
C10 2.123 0.101 -1.176
C11 2.291 -1.226 -1.899
C12 1.364 -1.379 -3.094
O13 0.001 -1.155 -2.776
H14 -2.501 -1.416 2.321
H15 -3.210 -0.613 3.744
H16 -3.998 -0.476 2.177
H17 -0.921 -0.268 1.163
H18 -1.408 2.801 2.169
H19 1.223 2.308 0.020
H20 2.033 0.927 -1.886
H21 3.005 0.319 -0.567
H22 3.318 -1.318 -2.256
H23 2.123 -2.042 -1.195
H24 1.623 -0.645 -3.859
H25 1.497 -2.373 -3.531
H26 -0.139 -1.455 -1.873

Displacements:
C1 0.000 0.000 0.000
C2 0.000 0.000 0.000
O3 0.000 0.000 0.000
N4 0.000 0.000 0.000
C5 0.000 0.000 0.000
O6 0.000 0.000 0.000
C7 0.000 0.000 0.000
C8 0.000 0.000 0.000
O9 0.000 0.000 0.000
C10 0.000 0.000 0.000
C11 0.000 0.000 0.000
C12 0.000 0.000 0.000
O13 0.000 0.000 0.000
H14 0.000 0.000 0.000
H15 0.000 0.000 0.000
H16 0.000 0.000 0.000
H17 0.000 0.000 0.000
H18 0.063 0.007 -0.047
H19 0.000 0.000 0.000
H20 0.000 0.000 0.000
H21 0.000 0.000 0.000
H22 0.000 0.000 0.000
H23 0.000 0.000 0.000
H24 0.000 0.000 0.000
H25 0.000 0.000 0.000
H26 0.000 0.000 0.000

Forces:
C1 16 -16 -32
C2 -174 195 188
O3 29 -213 -64
N4 120 80 -78
C5 112 -296 -164
O6 3239 310 -2407
C7 -76 54 79
C8 17 -15 -27
O9 3 3 4
C10 -16 -2 1
C11 0 -12 8
C12 -4 5 12
O13 21 4 -20
H14 -5 -10 2
H15 -4 -2 6
H16 2 -7 3
H17 4 10 -9
H18 -3297 -99 2513
H19 21 14 -13
H20 2 -2 -2
H21 0 5 0
H22 -4 0 0
H23 0 8 -8
H24 -4 0 -6
H25 2 -3 3
H26 -6 -10 12

Work:
C1 0
C2 0
O3 0
N4 0
C5 0
O6 0
C7 0
C8 0
O9 0
C10 0
C11 0
C12 0
O13 0
H14 0
H15 0
H16 0
H17 0
H18 163
H19 0
H20 0
H21 0
H22 0
H23 0
H24 0
H25 0
H26 0

Sum of the work: 163 meV. Energy above the relaxed shape: 147 meV

NC(=O)CC(=O)/C=C/c1ccccc1

Positions:
N1 -0.168 -2.597 -3.303
C2 -0.744 -1.435 -2.931
O3 -0.414 -0.347 -3.390
C4 -1.773 -1.620 -1.826
C5 -1.197 -2.152 -0.584
O6 -1.186 -3.359 -0.382
C7 -0.625 -1.214 0.381
C8 -0.393 0.070 0.147
C9 0.309 0.999 1.033
C10 0.683 2.250 0.538
C11 1.302 3.161 1.330
C12 1.603 2.866 2.677
C13 1.300 1.609 3.152
C14 0.593 0.686 2.358
H15 -0.280 -3.432 -2.745
H16 0.682 -2.563 -3.869
H17 -2.526 -2.300 -2.184
H18 -2.273 -0.613 -1.736
H19 -0.289 -1.758 1.336
H20 -0.624 0.434 -0.851
H21 0.447 2.494 -0.479
H22 1.550 4.200 0.957
H23 2.067 3.594 3.285
H24 1.503 1.332 4.203
H25 0.408 -0.280 2.766

Displacements:
N1 -0.035 0.003 -0.021
C2 -0.032 -0.002 -0.024
O3 -0.011 0.004 -0.023
C4 0.026 -0.026 0.027
C5 0.003 0.009 -0.006
O6 -0.012 0.010 0.026
C7 -0.032 0.038 -0.020
C8 -0.039 0.023 -0.001
C9 -0.008 0.008 -0.008
C10 0.030 -0.004 -0.007
C11 0.006 -0.025 -0.020
C12 -0.004 -0.002 0.010
C13 0.028 -0.005 -0.021
C14 -0.041 0.004 -0.012
H15 0.027 0.006 0.011
H16 0.011 -0.008 0.012
H17 0.011 0.014 0.018
H18 -0.008 0.013 -0.031
H19 -0.015 -0.029 0.018
H20 0.019 -0.020 -0.036
H21 0.038 -0.003 0.002
H22 -0.002 0.044 0.007
H23 -0.037 0.002 -0.013
H24 -0.004 -0.033 0.004
H25 0.035 0.003 -0.013

Forces:
N1 992 -696 -564
C2 853 562 157
O3 -515 -661 294
C4 -1318 2179 -1469
C5 168 -268 798
O6 130 117 -5
C7 583 -2114 2074
C8 513 634 -537
C9 -358 -331 129
C10 -559 -541 -585
C11 1018 2381 1049
C12 -370 -436 -1432
C13 -708 -792 908
C14 1159 845 91
H15 -209 251 -33
H16 -704 174 314
H17 -254 -450 -70
H18 594 -1087 238
H19 -565 1069 -1425
H20 -116 225 141
H21 -61 56 -338
H22 -318 -1460 306
H23 427 572 551
H24 4 247 -738
H25 -384 -474 145

Work:
N1 12
C2 16
O3 2
C4 65
C5 3
O6 0
C7 70
C8 2
C9 0
C10 5
C11 37
C12 6
C13 17
C14 23
H15 2
H16 3
H17 5
H18 13
H19 24
H20 6
H21 2
H22 31
H23 11
H24 6
H25 8

Sum of the work: 371 meV. Energy above the relaxed shape: 374 meV

FC(F)(F)c1cnco1

Positions:
F1 0.752 -0.887 -2.247
C2 -0.009 -1.184 -1.029
F3 0.661 -2.285 -0.531
F4 -1.132 -1.660 -1.384
C5 0.048 -0.043 -0.182
C6 0.504 1.132 -0.196
N7 0.123 1.825 0.987
C8 -0.547 0.813 1.624
O9 -0.644 -0.284 0.980
H10 1.109 1.639 -0.845
H11 -0.889 1.077 2.719

Displacements:
F1 0.012 -0.016 -0.078
C2 -0.108 0.065 0.034
F3 -0.100 -0.006 0.002
F4 -0.025 0.035 0.029
C5 0.031 0.059 -0.058
C6 0.035 -0.036 -0.030
N7 0.012 0.023 -0.030
C8 -0.028 -0.080 -0.057
O9 -0.020 0.018 -0.079
H10 0.090 -0.025 0.099
H11 0.076 0.107 0.063

Forces:
F1 -1710 -151 2370
C2 4885 -2648 -3521
F3 -264 1297 168
F4 -2268 220 -504
C5 -2412 -4366 694
C6 775 5160 1977
N7 -1095 -3500 567
C8 1117 6374 2761
O9 -457 -1687 -154
H10 1150 800 -1806
H11 279 -1499 -2551

Work:
F1 101
C2 410
F3 -9
F4 -25
C5 186
C6 109
N7 55
C8 349
O9 5
H10 48
H11 150

Sum of the work: 1379 meV. Energy above the relaxed shape: 1396 meV

N#C/C(O)=C/C(=O)Cc1ccc(Cl)cc1

Positions:
N1 -3.523 -3.086 -1.859
C2 -3.213 -1.998 -1.616
C3 -2.808 -0.656 -1.282
O4 -3.358 0.284 -2.036
C5 -1.935 -0.431 -0.269
C6 -1.552 0.933 0.062
O7 -1.991 1.894 -0.573
C8 -0.576 1.138 1.196
C9 0.673 0.794 0.709
C10 1.532 1.167 -0.171
C11 2.765 0.647 -0.539
C12 3.240 -0.489 0.106
Cl13 4.778 -1.141 -0.345
C14 2.503 -1.106 1.106
C15 1.269 -0.572 1.463
H16 -2.991 1.139 -1.693
H17 -1.531 -1.266 0.281
H18 -0.961 0.642 2.088
H19 -0.515 2.207 1.387
H20 1.156 2.051 -0.670
H21 3.355 1.112 -1.314
H22 2.890 -1.987 1.595
H23 0.694 -1.047 2.247

Displacements:
N1 0.000 0.000 0.000
C2 0.000 0.000 0.000
C3 0.000 0.000 0.000
O4 0.000 0.000 0.000
C5 0.000 0.000 0.000
C6 0.000 0.000 0.000
O7 0.000 0.000 0.000
C8 0.000 0.000 0.000
C9 -0.100 0.227 -0.125
C10 0.000 0.000 0.000
C11 0.000 0.000 0.000
C12 0.000 0.000 0.000
Cl13 0.000 0.000 0.000
C14 0.000 0.000 0.000
C15 0.000 0.000 0.000
H16 0.000 0.000 0.000
H17 0.000 0.000 0.000
H18 0.000 0.000 0.000
H19 0.000 0.000 0.000
H20 0.000 0.000 0.000
H21 0.000 0.000 0.000
H22 0.000 0.000 0.000
H23 0.000 0.000 0.000

Forces:
N1 15 40 7
C2 -22 -52 -1
C3 4 41 -8
O4 16 11 17
C5 69 -5 26
C6 -684 197 -61
O7 34 -38 -67
C8 -3397 2587 127
C9 4042 -9747 5750
C10 503 3776 -3499
C11 1015 -1287 425
C12 253 1133 -1127
Cl13 -52 -12 43
C14 -1599 270 813
C15 -385 2502 -1909
H16 1 -14 -15
H17 12 -7 4
H18 560 -209 -87
H19 -708 280 202
H20 576 418 -739
H21 -95 15 47
H22 -16 -28 43
H23 -142 129 8

Work:
N1 0
C2 0
C3 0
O4 0
C5 0
C6 0
O7 0
C8 0
C9 1668
C10 0
C11 0
C12 0
Cl13 0
C14 0
C15 0
H16 0
H17 0
H18 0
H19 0
H20 0
H21 0
H22 0
H23 0

Sum of the work: 1668 meV. Energy above the relaxed shape: 1921 meV

N#CCC=C=CCCCO

Positions:
N1 3.764 -2.621 -2.818
C2 3.485 -1.709 -2.400
C3 2.961 -0.540 -1.501
C4 1.673 -0.965 -0.700
C5 0.567 -0.396 -0.870
C6 -0.551 0.155 -0.973
C7 -1.051 1.379 0.048
C8 -2.149 0.936 0.750
C9 -1.940 -0.002 1.973
O10 -1.066 0.402 2.683
H11 3.857 -0.280 -0.741
H12 2.675 0.100 -1.995
H13 1.748 -1.829 -0.099
H14 -1.195 -0.140 -1.660
H15 -1.266 2.169 -0.709
H16 -0.238 1.808 0.609
H17 -2.623 1.930 1.220
H18 -3.178 0.732 0.158
H19 -2.898 -0.220 2.335
H20 -1.559 -0.974 1.257
H21 -0.784 -0.163 3.288

Displacements:
N1 -0.136 -0.106 0.088
C2 0.016 -0.062 -0.123
C3 0.047 0.022 -0.039
C4 -0.009 0.041 0.009
C5 0.038 0.004 -0.050
C6 0.063 -0.071 -0.046
C7 -0.012 0.006 0.099
C8 0.114 -0.088 -0.046
C9 0.036 0.044 0.146
O10 -0.070 -0.066 -0.036
H11 0.166 -0.043 0.027
H12 0.000 -0.178 0.117
H13 -0.039 0.033 -0.045
H14 0.123 -0.024 0.020
H15 0.012 -0.060 -0.023
H16 -0.021 0.145 0.009
H17 -0.014 0.010 -0.093
H18 -0.101 0.050 0.004
H19 -0.004 0.074 -0.031
H20 0.051 -0.022 -0.078
H21 -0.028 0.059 -0.051

Forces:
N1 5420 -16918 -8237
C2 -6407 18391 9994
C3 5987 -12963 9782
C4 4649 -1343 -837
C5 176 100 -42
C6 -515 4557 4295
C7 3942 -332 -6098
C8 -7984 2164 3834
C9 -5893 -5684 -12236
O10 6805 7939 4008
H11 -2130 -348 -1945
H12 -4229 12056 -8974
H13 134 -774 680
H14 -3118 -1111 -2959
H15 -311 -387 682
H16 391 -481 471
H17 1018 -1469 -321
H18 2708 -509 812
H19 -1489 -525 1040
H20 -1062 1239 2020
H21 1907 -3603 4030

Work:
N1 -166
C2 1236
C3 193
C4 52
C5 -5
C6 277
C7 326
C8 638
C9 1124
O10 572
H11 196
H12 1598
H13 31
H14 208
H15 -2
H16 37
H17 0
H18 148
H19 33
H20 119
H21 236

Sum of the work: 6851 meV. Energy above the relaxed shape: 6452 meV

O=Cc1ccc(Cl)cc1

Positions:
O1 -2.147 1.991 -1.189
C2 -1.369 1.782 -0.359
C3 -0.487 0.727 -0.164
C4 -0.595 -0.343 -1.045
C5 0.077 -1.416 -0.853
C6 1.015 -1.563 0.306
Cl7 2.023 -2.858 0.481
C8 1.114 -0.440 1.150
C9 0.424 0.682 0.796
H10 -1.393 2.724 0.326
H11 -1.308 -0.341 -1.874
H12 0.149 -2.355 -1.570
H13 1.794 -0.516 1.932
H14 0.316 1.546 1.636

Displacements:
O1 0.039 -0.034 0.068
C2 0.032 -0.126 -0.015
C3 0.050 0.000 -0.026
C4 -0.005 0.008 -0.021
C5 -0.143 0.039 -0.029
C6 -0.069 -0.091 0.036
Cl7 -0.069 -0.008 -0.043
C8 -0.036 -0.031 -0.011
C9 0.092 -0.011 -0.152
H10 -0.105 0.019 -0.085
H11 -0.036 -0.036 -0.012
H12 -0.045 -0.056 -0.074
H13 -0.035 -0.066 -0.067
H14 -0.053 0.014 0.006

Forces:
O1 -3670 -846 -4996
C2 845 5337 4426
C3 -148 -1754 -2030
C4 -3074 2400 -1765
C5 5374 -7500 1078
C6 -2464 3465 -1640
Cl7 738 -1511 160
C8 371 -2461 -2059
C9 -415 3307 5416
H10 1246 -1601 535
H11 219 490 293
H12 -648 2171 1393
H13 897 278 1400
H14 728 -1775 -2209

Work:
O1 227
C2 356
C3 -23
C4 -36
C5 546
C6 102
Cl7 23
C8 -43
C9 449
H10 103
H11 15
H12 98
H13 72
H14 38

Sum of the work: 1927 meV. Energy above the relaxed shape: 1922 meV